Computed positions (Å) and forces (eV/Å, ±0.009), a distorted molecule. Atoms in the order of the SMILES, hydrogens last

CC(C)(C)[C@H]1CCN([N+](=O)[O-])C1:

Energy above the relaxed shape: 5.755 eV

atom  x (Å)   y (Å)   z (Å)   Fx (eV/Å)  Fy (eV/Å)  Fz (eV/Å)
C1    0.375   -2.382  -0.661  4.170      6.156      3.264
C2    -0.521  -1.174  -0.812  0.424      1.245      2.231
C3    -1.118  -0.953  -2.127  6.212      -5.564     -3.174
C4    -1.622  -1.233  0.052   -6.250     -5.532     4.058
C5    0.216   0.111   -0.241  -0.128     -0.672     -4.118
C6    -0.657  1.361   -0.387  7.802      3.864      -1.727
C7    0.358   2.328   0.481   -1.240     3.783      -0.617
N8    0.942   1.489   1.508   -2.657     -0.648     -2.563
N9    1.857   1.879   2.273   6.535      4.350      2.013
O10   2.609   1.041   2.861   -2.179     1.435      -0.834
O11   2.213   3.263   2.238   -2.025     -4.925     0.178
C12   0.867   0.102   1.095   1.062      -0.859     0.878
H13   0.831   -2.438  0.435   -1.244     -0.077     -2.180
H14   1.232   -2.117  -1.281  0.352      -0.436     -0.128
H15   0.027   -3.227  -0.948  -2.632     -5.478     -1.697
H16   -1.473  -1.974  -2.586  0.172      2.326      0.850
H17   -1.623  -0.136  -2.251  -3.884     4.127      -0.332
H18   -0.160  -0.678  -2.672  -0.972     -0.512     -0.678
H19   -2.307  -2.429  -0.113  1.896      3.336      0.372
H20   -2.478  -0.557  0.161   0.461      0.393      -1.276
H21   -1.362  -1.320  1.091   0.418      -0.425     0.685
H22   1.036   0.156   -0.930  0.675      0.677      -0.618
H23   -1.413  1.230   0.177   -5.838     -0.462     3.402
H24   -0.823  2.020   -1.330  0.194      -2.079     1.280
H25   1.200   2.767   -0.191  -1.317     -0.857     1.093
H26   -0.167  3.318   0.979   1.246      -2.653     -1.188
H27   1.887   -0.340  1.067   -0.635     0.376      0.050
H28   0.326   -0.399  1.851   -0.615     -0.891     0.777